**Computed vibrations of C[C@@H](O)c1nc(S(C)(=O)=O)cnc1NN, C7H12N4O3S (gas phase, harmonic)**

Harmonic vibrations (cm^-1): 36, 56, 90, 115, 121, 144, 173, 183, 207, 215, 226, 254, 272, 309, 316, 333, 362, 390, 429, 455, 503, 534, 537, 551, 630, 646, 666, 677, 779, 821, 826, 897, 950, 969, 976, 983, 998, 1026, 1075, 1127, 1138, 1175, 1220, 1242, 1276, 1290, 1344, 1346, 1350, 1366, 1381, 1397, 1413, 1426, 1458, 1458, 1466, 1498, 1506, 1539, 1598, 1613, 1709, 3053, 3062, 3066, 3137, 3142, 3168, 3180, 3216, 3468, 3544, 3592, 3832
Zero-point energy: 132.3 kcal/mol
Entropy at 298.15 K (vibrations below 60 cm^-1 counted as 60): 518.1 J/(mol K)
Rotational constants (GHz): 0.971, 0.331, 0.275